Computed conformers (gas phase, atoms numbered as in the SMILES, hydrogens last, ±0.004 eV)

CC(C)(C)CC(=O)c1ccc(/C=N\OC#N)c2ocnc12

conformer: shape | relative energy (eV)
1: C1-C2-C5-C6 -60°; C2-C5-C6-O7 -88°; C5-C6-C8-C9 -161°; C10-C11-C12-N13 -6°; C12-N13-O14-C15 -178° | 0.000
2: C1-C2-C5-C6 62°; C2-C5-C6-O7 -3°; C5-C6-C8-C9 -177°; C10-C11-C12-N13 3°; C12-N13-O14-C15 180° | 0.017
3: C1-C2-C5-C6 178°; C2-C5-C6-O7 88°; C5-C6-C8-C9 164°; C10-C11-C12-N13 -137°; C12-N13-O14-C15 -175° | 0.032
4: C1-C2-C5-C6 -60°; C2-C5-C6-O7 -4°; C5-C6-C8-C9 -173°; C10-C11-C12-N13 137°; C12-N13-O14-C15 174° | 0.052
5: C1-C2-C5-C6 179°; C2-C5-C6-O7 2°; C5-C6-C8-C9 174°; C10-C11-C12-N13 137°; C12-N13-O14-C15 172° | 0.053

CC(C)(C)CC(=O)c1cccc2ccccc12

1: C1-C2-C5-C6 -65°; C2-C5-C6-O7 86°; C5-C6-C8-C9 -43° | 0.000
2: C1-C2-C5-C6 -57°; C2-C5-C6-O7 93°; C5-C6-C8-C9 -42° | 0.003
3: C1-C2-C5-C6 176°; C2-C5-C6-O7 11°; C5-C6-C8-C9 -33° | 0.036
4: C1-C2-C5-C6 59°; C2-C5-C6-O7 76°; C5-C6-C8-C9 127° | 0.071

CC(C)(C)CC(C)(C)[C@@H](Oc1ccon1)n1ncnn1

1: C1-C2-C5-C6 -51°; C2-C5-C6-C7 -45°; C5-C6-C9-O10 75°; C6-C9-O10-C11 -161°; C9-O10-C11-C12 -176° | 0.000
2: C1-C2-C5-C6 -50°; C2-C5-C6-C7 -45°; C5-C6-C9-O10 74°; C6-C9-O10-C11 -164°; C9-O10-C11-C12 -176° | 0.004
3: C1-C2-C5-C6 76°; C2-C5-C6-C7 -46°; C5-C6-C9-O10 -173°; C6-C9-O10-C11 -163°; C9-O10-C11-C12 -178° | 0.008
4: C1-C2-C5-C6 169°; C2-C5-C6-C7 -78°; C5-C6-C9-O10 179°; C6-C9-O10-C11 -164°; C9-O10-C11-C12 -176° | 0.026
5: C1-C2-C5-C6 -51°; C2-C5-C6-C7 -45°; C5-C6-C9-O10 -48°; C6-C9-O10-C11 -163°; C9-O10-C11-C12 -2° | 0.079